Electron affinities of radicals, calculated (gas phase, 298.15 K, from a machine-learned potential, ±0.5 kcal/mol):

| radical | anion | electron affinity (kcal/mol) |
| --- | --- | --- |
| [C]#CCC(=O)C=CCC | [C-]#CCC(=O)C=CCC | 74.8 |
| C#C[CH]C(=O)C=CCC | C#C[CH-]C(=O)C=CCC | 49.1 |
| Cc1ccc([N]N)cc1 | Cc1ccc([N-]N)cc1 | 24.7 |
| Cc1ccc(N[NH])cc1 | Cc1ccc(N[NH-])cc1 | 11.8 |
| [O]C1CCCCCCN1 | [O-]C1CCCCCCN1 | 47.8 |
| OC1CCCCCC[N]1 | OC1CCCCCC[N-]1 | 26.9 |
| CCCC#C[CH]C#N | CCCC#C[CH-]C#N | 43.2 |
| [S]c1ccc(Cl)o1 | [S-]c1ccc(Cl)o1 | 54.3 |
| FC1COC([S])C1 | FC1COC([S-])C1 | 57.4 |
| [NH]C=NO | [NH-]C=NO | 37.6 |
| NC=N[O] | NC=N[O-] | 36.8 |
| C=COC(C=C)C[O] | C=COC(C=C)C[O-] | 53.0 |
| Cc1scnc1C[NH] | Cc1scnc1C[NH-] | 25.3 |
| [CH2]C(=O)NC(C)(N)O | [CH2-]C(=O)NC(C)(N)O | 46.5 |
| CC(=O)[N]C(C)(N)O | CC(=O)[N-]C(C)(N)O | 72.5 |
| CC(=O)NC(C)([NH])O | CC(=O)NC(C)([NH-])O | 44.0 |
| CC(=O)NC(C)(N)[O] | CC(=O)NC(C)(N)[O-] | 65.8 |